Calculated positions (Å), displacements from the relaxed shape (Å), forces (kcal/mol/Å, ±0.2) and work on the way back, half of force times distance (kcal/mol), distorted molecules. Atoms in the order of the SMILES, hydrogens last

## CS/C=C/C=C/c1ccco1

atom  x (Å)   y (Å)   z (Å)   dx (Å)  dy (Å)  dz (Å)  Fx (kcal/mol/Å)  Fy (kcal/mol/Å)  Fz (kcal/mol/Å)  work (kcal/mol)
C1    2.117   -2.920  3.614   0.000   0.000   0.000   0.4              -0.3             0.3              0.0
S2    2.601   -1.300  2.991   0.000   0.000   0.000   -0.1             0.1              -0.1             0.0
C3    1.504   -1.165  1.644   0.000   0.000   0.000   0.1              0.4              0.0              0.0
C4    1.045   0.012   1.184   0.000   0.000   0.000   0.0              -0.9             0.0              0.0
C5    0.219   0.127   0.007   0.000   0.000   0.000   -0.6             0.5              -0.5             0.0
C6    -0.246  1.304   -0.454  0.000   0.000   0.000   0.4              4.5              1.0              0.0
C7    -1.087  1.457   -1.611  0.000   0.000   0.000   42.5             30.4             64.6             0.0
C8    -1.639  2.560   -2.197  0.000   0.000   0.000   26.0             40.1             42.8             0.0
C9    -2.386  2.092   -3.321  0.000   0.000   0.000   -53.1            353.2            -15.2            0.0
C10   -2.124  0.978   -3.142  0.111   0.233   0.193   -97.9            -505.7           -221.6           85.7
O11   -1.448  0.338   -2.303  0.000   0.000   0.000   51.5             17.0             74.9             0.0
H12   2.229   -3.675  2.839   0.000   0.000   0.000   0.0              0.1              0.0              0.0
H13   1.093   -2.906  3.979   0.000   0.000   0.000   -0.2             0.1              0.0              0.0
H14   2.788   -3.154  4.436   0.000   0.000   0.000   0.0              0.0              -0.2             0.0
H15   1.253   -2.091  1.136   0.000   0.000   0.000   -0.2             -0.1             0.0              0.0
H16   1.298   0.924   1.713   0.000   0.000   0.000   0.1              0.3              0.1              0.0
H17   -0.042  -0.786  -0.517  0.000   0.000   0.000   0.1              -0.5             0.0              0.0
H18   0.011   2.223   0.057   0.000   0.000   0.000   0.4              -0.1             0.8              0.0
H19   -1.519  3.574   -1.862  0.000   0.000   0.000   2.6              0.5              3.8              0.0
H20   -2.956  2.675   -4.022  0.000   0.000   0.000   1.4              -9.8             0.3              0.0
H21   -2.602  -0.031  -3.979  0.000   0.000   0.000   26.6             70.1             49.0             0.0

Sum of the work: 85.7 kcal/mol. Energy above the relaxed shape: 91.0 kcal/mol

## C#CC[C@H](OC(C)=O)N(C)C

atom  x (Å)   y (Å)   z (Å)   dx (Å)  dy (Å)  dz (Å)  Fx (kcal/mol/Å)  Fy (kcal/mol/Å)  Fz (kcal/mol/Å)  work (kcal/mol)
C1    2.474   2.617   1.257   0.046   0.058   0.092   -137.7           -164.0           30.6             6.5
C2    1.630   1.609   1.449   -0.053  -0.040  0.020   181.5            222.7            -40.5            9.7
C3    0.807   0.555   1.700   0.020   0.022   -0.019  -73.0            -40.5            57.9             1.7
C4    0.507   -0.217  0.485   0.006   0.068   0.017   21.0             -37.3            -21.0            1.4
O5    -0.242  0.527   -0.391  0.036   -0.066  0.012   -69.0            62.8             -9.6             3.4
C6    0.030   0.696   -1.657  -0.092  -0.015  0.028   143.4            -50.1            -38.3            6.8
C7    -0.744  1.647   -2.395  0.004   -0.043  0.022   42.9             65.4             -24.0            1.6
O8    1.063   0.188   -2.173  0.012   0.073   -0.007  -56.4            15.0             26.4             -0.1
N9    -0.149  -1.382  0.782   0.027   0.125   0.039   -55.2            -130.8           -15.4            9.2
C10   -0.244  -2.374  -0.448  0.033   -0.020  -0.013  12.2             80.5             -4.5             0.6
C11   -1.531  -1.353  1.382   -0.057  0.009   -0.004  139.6            -58.5            92.9             4.4
H12   3.050   3.363   0.806   -0.039  0.005   -0.134  12.5             15.2             -4.2             -0.1
H13   1.200   -0.151  2.444   -0.040  -0.024  -0.015  3.4              4.2              -4.8             0.1
H14   -0.184  0.891   2.138   -0.040  -0.027  0.007   23.2             -2.4             -9.5             0.5
H15   1.387   -0.518  -0.041  -0.038  -0.002  0.015   22.1             1.7              -3.8             0.5
H16   -1.700  1.358   -2.341  0.093   -0.046  -0.026  -92.1            -12.5            6.9              4.1
H17   -0.597  2.648   -1.899  0.032   -0.026  0.072   -8.7             -21.0            -13.9            0.4
H18   -0.477  1.699   -3.475  -0.015  -0.017  -0.013  4.3              -3.1             25.5             0.2
H19   0.769   -2.418  -0.936  0.071   0.028   -0.030  -26.6            0.7              9.7              1.1
H20   -0.605  -3.348  -0.214  0.015   -0.005  -0.081  -1.8             -12.7            18.6             0.7
H21   -1.011  -1.910  -1.160  -0.030  0.048   0.019   25.6             -15.2            12.5             0.6
H22   -1.381  -0.783  2.285   0.000   0.043   -0.042  -9.3             2.8              12.8             0.2
H23   -2.165  -0.879  0.845   0.037   -0.036  0.092   -104.4           63.4             -90.7            7.2
H24   -1.818  -2.370  1.710   0.041   -0.014  0.102   2.5              13.7             -13.7            0.7

Sum of the work: 61.3 kcal/mol. Energy above the relaxed shape: 61.5 kcal/mol

## C[S@](=O)C/C=N/O

atom  x (Å)   y (Å)   z (Å)   dx (Å)  dy (Å)  dz (Å)  Fx (kcal/mol/Å)  Fy (kcal/mol/Å)  Fz (kcal/mol/Å)  work (kcal/mol)
C1    -1.545  -0.403  -0.961  0.042   -0.013  0.004   -38.5            30.0             -15.9            1.0
S2    -1.712  0.787   0.407   -0.038  0.036   -0.010  6.0              -84.2            32.6             1.8
O3    -1.392  2.087   -0.077  -0.059  -0.006  0.033   14.5             66.5             -29.3            1.1
C4    -0.159  0.158   1.308   0.033   0.007   0.012   -47.8            -15.7            8.4              0.8
C5    1.018   0.336   0.504   -0.023  0.010   0.015   56.6             -47.8            -32.8            1.1
N6    1.688   -0.737  0.109   0.018   -0.020  -0.004  -37.7            36.8             23.4             0.8
O7    2.786   -0.392  -0.646  0.000   -0.024  0.009   -17.4            59.5             7.1              0.7
H8    -2.414  -0.122  -1.624  0.004   0.018   -0.005  24.3             -5.5             9.2              0.0
H9    -0.597  -0.247  -1.454  0.044   0.012   0.032   3.5              -2.3             -3.9             0.0
H10   -1.722  -1.413  -0.648  -0.031  -0.003  -0.050  4.5              -10.6            9.1              0.3
H11   -0.152  0.792   2.185   0.009   0.033   -0.015  1.4              -0.3             6.9              0.1
H12   -0.381  -0.909  1.565   -0.031  -0.015  0.005   8.8              21.6             -3.0             0.3
H13   1.365   1.315   0.203   -0.005  -0.006  -0.004  -0.5             4.1              0.2              0.0
H14   3.174   -1.194  -0.865  -0.007  0.027   -0.015  22.3             -52.0            -11.9            0.7

Sum of the work: 8.7 kcal/mol. Energy above the relaxed shape: 8.6 kcal/mol